# Conformers of c1ccc2cc(Cc3ncc4ncccc4n3)ccc2c1 (computed, isolated molecules, atoms numbered as in the SMILES, hydrogens last, from a machine-learned potential, ±0.1 kcal/mol)

conformer: shape, ΔE (kcal/mol)
- 1: C5-C6-C7-C8 104°; C6-C7-C8-N9 -79°, 0.00
- 2: C5-C6-C7-C8 -99°; C6-C7-C8-N9 79°, 0.02
- 3: C5-C6-C7-C8 99°; C6-C7-C8-N9 78°, 0.06
- 4: C5-C6-C7-C8 105°; C6-C7-C8-N9 81°, 0.07